Distorted molecules, computed positions (Å) and forces (kJ/mol/Å, ±0.9). Atoms in the order of the SMILES, hydrogens last

**C=C[C@@H](COC)OC/C=C\B(O)O**

Energy above the relaxed shape: 537.6 kJ/mol

28
positions, forces
C -3.180 -1.791 0.445 558.2 364.3 240.0
C -2.723 -0.480 0.548 -545.3 -192.5 -188.9
C -1.418 0.054 0.936 36.5 -152.4 -260.9
C -0.363 -0.936 1.307 -625.5 -492.4 -58.8
O 0.728 -0.377 1.650 438.7 219.2 33.4
C 1.692 -1.336 1.831 420.4 -192.2 203.5
O -0.959 0.858 -0.134 -57.7 251.6 261.1
C -0.661 0.311 -1.334 244.8 -221.4 21.3
C -0.333 1.423 -2.190 454.1 446.3 -278.4
C 0.944 2.178 -2.350 -441.0 -1732.4 1268.2
B 2.153 1.819 -1.383 325.2 68.5 -2.8
O 3.399 2.358 -1.982 -96.2 -216.9 285.0
O 2.335 1.151 -0.087 -380.0 108.0 -259.3
H -4.105 -2.053 0.277 -458.6 -80.7 -131.1
H -2.619 -2.519 0.970 81.6 -97.6 -12.0
H -3.669 0.220 0.189 304.2 -88.3 89.3
H -1.573 0.635 1.749 -20.3 243.0 222.7
H -0.777 -1.560 2.182 18.2 56.9 -77.4
H -0.315 -1.736 0.490 45.4 95.3 54.4
H 1.457 -2.036 2.792 32.0 159.7 -193.9
H 2.758 -0.777 2.053 -269.9 -138.4 -60.0
H 1.870 -2.110 0.960 -64.4 176.5 119.6
H 0.257 -0.337 -1.162 -78.0 25.3 -71.9
H -1.449 -0.301 -1.714 -62.4 -47.8 -43.5
H -1.070 1.846 -2.843 -75.1 -20.0 -13.2
H 0.980 2.867 -2.835 51.9 1341.2 -990.0
H 4.115 2.015 -1.362 -109.2 86.6 -123.3
H 1.355 0.965 0.222 272.3 30.9 -33.3

**CP(C)[C@@H]1CC[C@H](S(C)(=O)=O)C1=O**

Energy above the relaxed shape: 205.2 kJ/mol

28
positions, forces
C -0.092 -2.075 -2.743 92.2 -167.1 -21.8
P -0.589 -2.267 -1.009 187.5 4.4 49.0
C -1.975 -1.180 -0.949 -83.3 240.0 159.8
C 0.798 -1.188 -0.207 -221.4 -1.1 141.6
C 0.796 -1.381 1.365 12.0 133.9 3.0
C 1.532 -0.087 1.900 -66.4 -95.2 -481.5
C 1.078 1.039 0.892 -88.8 -208.5 -28.7
S -0.329 1.909 1.431 115.7 -161.4 1019.3
C -0.680 3.077 0.372 105.3 366.3 -467.4
O 0.145 2.576 2.832 -155.7 -185.2 -540.0
O -1.415 0.955 1.626 52.5 83.5 -103.7
C 0.759 0.334 -0.458 69.3 -212.9 210.1
O 0.584 0.862 -1.501 -34.4 114.5 -149.0
H 0.009 -1.107 -3.149 -6.5 128.5 -6.6
H -0.844 -2.607 -3.310 -8.7 -21.7 -36.0
H 0.893 -2.590 -2.907 -88.6 24.6 16.1
H -2.278 -0.925 0.112 61.9 -26.9 -94.0
H -1.832 -0.215 -1.467 11.0 -35.8 17.4
H -2.859 -1.599 -1.339 -87.7 -85.4 -72.6
H 1.695 -1.541 -0.637 115.2 -49.0 -46.0
H 1.310 -2.310 1.700 -59.9 64.8 -28.3
H -0.236 -1.266 1.788 71.4 -69.4 -57.9
H 1.325 0.186 2.834 -85.8 84.5 371.5
H 2.580 -0.224 1.765 86.2 12.3 -3.9
H 1.782 1.774 0.774 187.9 167.1 -46.6
H -1.551 3.613 0.662 -79.1 12.3 44.6
H 0.158 3.863 0.302 -100.9 -130.0 35.2
H -0.799 2.690 -0.683 -0.8 12.6 116.6

**C=CC(=C)CO**

Energy above the relaxed shape: 217.9 kJ/mol

14
positions, forces
C 1.373 -0.694 -1.281 -523.0 -50.3 -63.6
C 1.134 0.205 -0.283 906.2 -200.4 -412.8
C 0.116 0.548 0.427 -1094.1 -150.6 6.5
C -0.077 1.397 1.394 -162.8 71.6 201.6
C -1.296 -0.140 -0.130 5.5 281.8 251.5
O -1.343 -1.469 0.068 -14.7 -254.8 -117.4
H 0.361 -1.188 -1.680 249.5 54.5 62.9
H 2.233 -0.828 -1.898 60.3 13.4 31.9
H 2.102 0.625 -0.043 18.1 71.4 62.0
H 0.841 1.759 1.631 220.0 194.6 168.0
H -1.007 1.633 2.021 148.6 -50.4 -143.8
H -2.219 0.268 0.411 133.5 42.3 -53.5
H -1.421 0.060 -1.155 0.2 30.2 -130.7
H -0.961 -1.643 0.897 52.6 -53.3 137.6

**COC(=O)[C@@H](NC1CC1)C(=O)O**

Energy above the relaxed shape: 183.8 kJ/mol

23
positions, forces
C 1.100 -1.793 -2.808 291.8 46.3 406.9
O 0.930 -0.453 -2.056 -3.0 -233.0 122.1
C 0.842 -0.641 -0.698 13.7 161.5 -7.6
O 0.863 -1.670 -0.065 -11.8 42.9 -83.5
C 0.710 0.785 0.057 245.1 -266.4 -54.2
N -0.036 0.729 1.271 151.4 55.8 -58.3
C -1.392 0.889 1.069 -214.3 90.4 -117.9
C -2.325 -0.206 0.415 341.4 -98.2 161.7
C -2.306 0.163 1.906 -445.7 144.2 -19.8
C 2.140 1.296 0.323 379.1 -356.7 -579.7
O 3.140 1.054 -0.394 -281.8 18.8 61.0
O 2.315 1.927 1.368 -48.5 238.9 400.1
H 2.149 -2.293 -2.411 -272.8 119.6 -94.1
H 1.233 -1.457 -3.774 -15.3 25.9 -196.0
H 0.264 -2.414 -2.543 -19.4 -19.1 -31.8
H 0.359 1.431 -0.653 -145.6 173.9 -151.9
H 0.123 -0.173 1.626 42.7 -140.4 92.1
H -1.650 1.921 0.836 -8.8 -23.2 -1.0
H -1.764 -1.161 0.176 -93.9 124.0 19.4
H -3.089 0.091 -0.219 -118.4 46.4 -83.3
H -3.290 0.718 2.257 221.8 -112.5 -53.0
H -1.987 -0.574 2.563 66.6 -102.4 104.4
H 1.431 1.819 1.735 -74.3 63.6 164.4

**CC(=N)CF**

Energy above the relaxed shape: 24.4 kJ/mol

11
positions, forces
C 0.316 -0.321 1.361 -30.4 -285.7 -109.8
C 0.085 0.394 0.063 78.3 74.6 75.0
N 0.380 1.646 0.020 -33.1 -135.2 38.8
C -0.422 -0.450 -1.090 49.5 228.4 23.9
F -0.555 0.385 -2.191 -10.0 -33.6 -13.3
H -0.656 -0.780 1.705 100.6 33.7 -18.0
H 1.076 -1.201 1.198 -135.3 149.8 36.4
H 0.688 0.345 2.085 40.0 70.9 77.9
H 0.184 1.978 -0.899 -14.1 49.6 -94.1
H -1.379 -0.825 -0.836 -87.1 -67.6 6.9
H 0.297 -1.197 -1.318 41.6 -85.0 -23.8

**COC/C=C/C=C/C=C\CC#N**

Energy above the relaxed shape: 51.7 kJ/mol

25
positions, forces
C -2.270 -2.583 -3.503 -11.2 -85.1 187.3
O -1.645 -1.691 -2.585 -31.4 -49.7 -69.3
C -1.669 -0.409 -3.107 154.2 142.6 18.1
C -0.971 0.555 -2.126 -175.5 -34.1 -366.5
C -0.411 0.146 -1.050 232.7 41.0 467.3
C 0.275 1.146 -0.093 -185.8 -156.8 -259.1
C 0.799 0.790 1.061 85.4 -74.9 131.6
C 1.461 1.724 1.925 18.8 155.8 15.9
C 2.095 1.534 3.098 -96.0 -88.7 -90.1
C 2.207 0.192 3.750 43.8 -64.1 -34.2
C 1.579 0.173 5.068 126.2 -6.1 -264.2
N 1.124 0.171 6.103 -128.0 0.7 277.9
H -3.321 -2.380 -3.639 -41.9 45.3 -4.0
H -2.225 -3.557 -2.995 15.2 16.4 -50.6
H -1.793 -2.597 -4.452 59.8 -3.4 -76.5
H -2.672 -0.052 -3.223 -90.5 14.5 -25.5
H -1.172 -0.354 -4.124 -34.7 -9.2 89.1
H -0.971 1.591 -2.419 5.7 23.0 -4.5
H -0.447 -0.887 -0.694 5.1 28.2 -38.9
H 0.235 2.163 -0.442 23.8 34.1 12.1
H 0.798 -0.242 1.390 -20.4 -12.4 -30.2
H 1.406 2.756 1.546 17.3 -35.8 28.0
H 2.485 2.357 3.632 39.3 70.5 37.2
H 3.277 -0.049 3.882 -38.9 -5.1 3.8
H 1.768 -0.614 3.125 26.9 53.4 45.0